Geometry, computed (gas phase, Å, at the energy minimum)

16
C5H6ClNO3
H -1.89 -2.18 0.33
N -0.74 0.96 0.17
H -1.15 -1.20 1.61
O 0.55 -3.01 0.96
O 0.93 -1.55 -0.70
H 0.53 3.03 0.82
O -2.24 -0.15 -1.16
H 1.42 -3.32 0.66
C 0.18 1.45 -0.56
Cl 2.63 2.39 -0.06
C 0.88 2.70 -0.15
H 0.49 0.98 -1.49
H 0.74 3.48 -0.89
C -1.13 -1.42 0.54
C -1.43 -0.18 -0.27
C 0.22 -1.97 0.18
SMILES: O=C(O)CC(=O)/N=C/CCl

16
C5H6ClNO3
H 1.49 -2.38 -0.60
H -0.62 1.25 -2.06
C -1.63 0.74 -0.27
C 1.24 -1.41 -0.18
O -1.53 -0.09 0.59
Cl 2.42 -2.30 2.05
H -3.50 0.75 -0.19
H 0.15 -1.87 1.60
N 1.11 -0.44 -0.98
H -0.53 2.48 -0.79
C -0.49 1.41 -0.99
O -2.82 1.21 -0.70
C 1.08 -1.38 1.31
H 1.10 -0.37 1.71
C 0.85 0.87 -0.54
O 1.66 1.55 0.04
SMILES: O=C(O)CC(=O)/N=C\CCl

29
C9H11FN3O3PS
C 0.28 1.19 0.44
N -0.70 0.37 1.11
H 1.09 1.45 1.12
H -4.56 0.86 1.37
C 2.07 -0.84 -0.18
N 1.72 -1.34 0.99
C -4.02 -1.11 0.56
N 3.68 -2.50 0.60
O 4.02 0.70 -2.83
C -2.01 0.43 0.75
O 2.15 1.34 -3.91
S 3.53 -1.54 -0.73
O -2.43 1.27 -0.04
H 2.65 0.99 -4.66
C 2.65 -2.26 1.38
P 0.94 0.31 -1.06
H -2.42 -1.24 2.10
C 2.17 1.61 -1.59
H -4.78 -0.53 2.56
H -4.28 -2.15 0.69
H -0.35 -0.44 1.59
C -2.89 -0.57 1.40
H 1.58 2.50 -1.83
H -4.07 -0.73 -0.45
C -4.32 -0.15 1.66
C 2.91 1.17 -2.82
H 2.55 -2.77 2.32
H -0.22 2.09 0.08
F 3.07 1.92 -0.60
SMILES: O=C(NC[P@](c1ncns1)[C@@H](F)C(=O)O)C1CC1

50
C16H31NOS
H 1.11 -1.83 2.19
H -1.55 3.48 -0.45
H 3.42 -1.96 4.54
H -3.59 -1.51 -1.73
H 3.80 -0.48 1.74
H -2.73 -0.79 0.63
C 2.21 -0.35 -0.53
H 3.87 -1.71 -0.37
H 0.22 0.61 -1.64
H -2.42 -2.06 -2.91
H 2.89 0.52 -0.48
H -4.18 0.19 -0.44
H -3.06 0.33 -3.27
C 3.11 -1.31 1.60
H 2.29 -2.43 -0.04
H 0.25 2.98 -1.16
C -1.61 -1.75 -0.93
C -2.55 -1.38 -2.06
C -2.40 1.08 -1.37
C -2.11 2.44 -1.99
H -1.62 1.35 0.62
S 3.89 -2.78 2.31
H 0.29 2.69 0.59
H -1.05 -1.05 1.02
H -4.51 1.47 -1.60
N 0.94 -0.10 0.13
O -2.24 3.54 -1.10
H -1.13 2.45 -2.48
H 1.68 2.34 -0.42
H -3.89 1.88 -0.01
C -1.72 -0.75 0.22
H 1.78 1.10 1.67
H 0.17 0.46 1.99
H -0.58 -1.76 -1.29
C 2.91 -1.54 0.11
C -2.32 0.06 -2.51
H -2.85 2.62 -2.77
C -3.83 1.15 -0.82
H 1.91 -0.72 3.31
C 0.10 0.87 -0.59
C 4.31 -2.17 3.95
H 4.93 -1.28 3.87
C 0.60 2.30 -0.39
H 4.88 -2.95 4.44
H 2.02 -0.55 -1.58
C -1.41 0.69 -0.22
C 1.14 0.22 1.54
H -1.34 0.12 -3.00
C 1.77 -0.96 2.25
H -1.83 -2.76 -0.56
SMILES: CSC1CCN([C@H](C)[C@@H]2CCCC[C@]2(C)CO)CC1